Electron affinities of radicals, computed (isolated molecules, 298.15 K, from a machine-learned potential, ±2 kJ/mol)

| radical | anion | electron affinity (kJ/mol) |
| --- | --- | --- |
| [CH2]C(=O)CC=Cc1cccc([SiH3])c1 | [CH2-]C(=O)CC=Cc1cccc([SiH3])c1 | 211.7 |
| CC(=O)[CH]C=Cc1cccc([SiH3])c1 | CC(=O)[CH-]C=Cc1cccc([SiH3])c1 | 205.0 |